Proton affinities of Cc1cccc(Cl)c1C=O, calculated (gas phase, 298.15 K, ±0.02 eV):

ion formed: atom, proton affinity (eV)
Cc1cccc(Cl)c1C=[OH+]: O, 8.799